Conformers, computed (gas phase, atoms numbered as in the SMILES, hydrogens last, from a machine-learned potential, ±0.004 eV)

CC(C)/C=N\CCO

conformer: shape, ΔE (eV)
1: C1-C2-C4-N5 -98°; C4-N5-C6-C7 167°; N5-C6-C7-O8 56°; C6-C7-O8-H21 -49°; hydrogen bond O8-H···N5 2.26 Å, 0.000
2: C1-C2-C4-N5 122°; C4-N5-C6-C7 170°; N5-C6-C7-O8 56°; C6-C7-O8-H21 -50°; hydrogen bond O8-H···N5 2.27 Å, 0.002
3: C1-C2-C4-N5 -122°; C4-N5-C6-C7 171°; N5-C6-C7-O8 56°; C6-C7-O8-H21 -50°; hydrogen bond O8-H···N5 2.26 Å, 0.002
4: C1-C2-C4-N5 93°; C4-N5-C6-C7 108°; N5-C6-C7-O8 -64°; C6-C7-O8-H21 67°, 0.040
5: C1-C2-C4-N5 119°; C4-N5-C6-C7 180°; N5-C6-C7-O8 -180°; C6-C7-O8-H21 -179°, 0.117

CC(C)/C=N\CF

1: C1-C2-C4-N5 -88°; C4-N5-C6-F7 6°, 0.000
2: C1-C2-C4-N5 -120°; C4-N5-C6-F7 179°, 0.028
3: C1-C2-C4-N5 44°; C4-N5-C6-F7 167°, 0.158
4: C1-C2-C4-N5 78°; C4-N5-C6-F7 95°, 0.269

CC(C)/C=N/CN

1: C1-C2-C4-N5 -2°; C4-N5-C6-N7 125°; N5-C6-N7-H18 57°, 0.000
2: C1-C2-C4-N5 119°; C4-N5-C6-N7 -124°; N5-C6-N7-H18 -56°, 0.003
3: C1-C2-C4-N5 2°; C4-N5-C6-N7 -120°; N5-C6-N7-H18 -57°, 0.100
4: C1-C2-C4-N5 119°; C4-N5-C6-N7 119°; N5-C6-N7-H18 54°, 0.105

CC(C)/C=N\CP(C)C

1: C1-C2-C4-N5 -97°; C4-N5-C6-P7 -104°; N5-C6-P7-C8 53°, 0.000
2: C1-C2-C4-N5 -120°; C4-N5-C6-P7 -83°; N5-C6-P7-C8 -65°, 0.027
3: C1-C2-C4-N5 128°; C4-N5-C6-P7 -84°; N5-C6-P7-C8 -168°, 0.028
4: C1-C2-C4-N5 143°; C4-N5-C6-P7 -113°; N5-C6-P7-C8 74°, 0.074
5: C1-C2-C4-N5 -120°; C4-N5-C6-P7 180°; N5-C6-P7-C8 51°, 0.078

CC(C)/C=N/C[SiH3]

1: C1-C2-C4-N5 -123°; C4-N5-C6-Si7 -111°, 0.000
2: C1-C2-C4-N5 2°; C4-N5-C6-Si7 111°, 0.002
3: C1-C2-C4-N5 117°; C4-N5-C6-Si7 -178°, 0.145

CC(C)/C=N\C[SiH3]

1: C1-C2-C4-N5 -142°; C4-N5-C6-Si7 95°, 0.000
2: C1-C2-C4-N5 119°; C4-N5-C6-Si7 -180°, 0.108
3: C1-C2-C4-N5 59°; C4-N5-C6-Si7 -110°, 0.157